A distorted molecule, calculated positions (Å) and forces (kJ/mol/Å, ±0.9). Atoms in the order of the SMILES, hydrogens last

# FC(F)(F)O/C=C/C=C/Oc1ccccc1

Energy above the relaxed shape: 412.8 kJ/mol

{"atoms": ["F", "C", "F", "F", "O", "C", "C", "C", "C", "O", "C", "C", "C", "C", "C", "C", "H", "H", "H", "H", "H", "H", "H", "H", "H"],
 "positions": [[-4.694, -2.807, 2.523], [-3.927, -2.439, 3.501], [-4.785, -1.826, 4.477], [-3.305, -3.534, 3.919], [-3.16, -1.368, 3.052], [-2.38, -1.802, 2.119], [-1.497, -0.784, 1.693], [-0.537, -1.084, 0.602], [0.464, -0.178, 0.243], [1.387, -0.488, -0.863], [1.947, 0.662, -1.517], [1.019, 1.816, -1.839], [1.601, 2.783, -2.526], [2.854, 2.65, -3.004], [3.587, 1.406, -2.858], [3.05, 0.521, -2.103], [-2.29, -2.666, 1.535], [-1.411, 0.215, 2.225], [-0.619, -1.893, 0.066], [0.483, 0.847, 0.718], [0.134, 1.882, -1.517], [1.097, 3.681, -2.753], [3.329, 3.474, -3.618], [4.601, 1.384, -3.057], [3.567, -0.369, -1.672]],
 "forces": [[-101.4, -70.5, -73.4], [-218.1, 291.4, 152.0], [218.7, -203.9, -151.3], [-3.0, 126.4, 51.9], [-303.0, -254.9, 370.1], [612.7, 534.9, -381.4], [18.5, -159.3, 2.6], [180.7, 626.6, 237.9], [-83.1, -80.4, -72.9], [-95.6, 184.8, 205.3], [-1087.3, 149.9, 238.5], [746.0, -458.8, 27.8], [-5.8, 175.5, -98.1], [399.5, -73.6, -233.5], [10.3, 681.1, -230.6], [442.8, -638.3, 215.5], [-102.6, -170.1, 10.6], [-35.0, -142.0, -66.8], [-45.9, -432.5, -251.4], [50.7, -121.4, -73.7], [-642.8, 17.1, 249.6], [-68.4, 84.8, -11.4], [-61.6, -102.1, 89.7], [164.4, -13.6, -101.3], [9.2, 48.8, -106.0]]}